Electron affinities of radicals (computed, gas phase, 298.15 K, ±0.03 eV):

{"radical": "[CH2]C(=O)Nc1c[nH]c2cc(N)ccc12", "anion": "[CH2-]C(=O)Nc1c[nH]c2cc(N)ccc12", "electron_affinity_ev": 1.665}
{"radical": "CC(=O)[N]c1c[nH]c2cc(N)ccc12", "anion": "CC(=O)[N-]c1c[nH]c2cc(N)ccc12", "electron_affinity_ev": 2.179}
{"radical": "CC(=O)NC1=C[N]c2cc(N)ccc21", "anion": "CC(=O)Nc1c[n-]c2cc(N)ccc12", "electron_affinity_ev": 2.353}
{"radical": "CC(=O)Nc1c[nH]c2cc([NH])ccc12", "anion": "CC(=O)Nc1c[nH]c2cc([NH-])ccc12", "electron_affinity_ev": 1.666}